## Bonds broken and formed, computed (isolated molecules, 298.15 K, bond dissociation enthalpies in kcal/mol, from a machine-learned potential, ±0.5 kcal/mol)

CC(C)(CC(F)(F)F)C(F)(F)F + C -> CCC(F)(F)F + CC(C)C(F)(F)F
Broken: C-C in CC(C)(CC(F)(F)F)C(F)(F)F 88.0, C-H in C 104.7
Formed: C-C in CCC(F)(F)F 93.9, C-H in CC(C)C(F)(F)F 99.2
ΔH = 192.7 - 193.1 = -0.4 kcal/mol

CC(C)(CC(N)=O)S(C)(=O)=O + S -> NC(=O)CS + CC(C)S(C)(=O)=O
Broken: C-C in CC(C)(CC(N)=O)S(C)(=O)=O 84.8, S-H in S 90.9
Formed: C-S in NC(=O)CS 71.5, C-H in CC(C)S(C)(=O)=O 97.0
ΔH = 175.7 - 168.5 = 7.2 kcal/mol

CC(C)(CC(N)=O)[N+](=O)[O-] + C -> CC(N)=O + CC(C)(C)[N+](=O)[O-]
Broken: C-C in CC(C)(CC(N)=O)[N+](=O)[O-] 88.8, C-H in C 104.7
Formed: C-C in CC(N)=O 87.7, C-H in CC(C)(C)[N+](=O)[O-] 103.1
ΔH = 193.5 - 190.8 = 2.7 kcal/mol

CC(C)(CC1CC1)[N+](=O)[O-] + CCl -> CCC1CC1 + CC(C)(Cl)[N+](=O)[O-]
Broken: C-C in CC(C)(CC1CC1)[N+](=O)[O-] 81.5, C-Cl in CCl 83.6
Formed: C-C in CCC1CC1 86.7, C-Cl in CC(C)(Cl)[N+](=O)[O-] 74.0
ΔH = 165.1 - 160.7 = 4.4 kcal/mol

CC(C)(CC1CC1)c1ccccc1 + CCl -> Cc1ccccc1 + CC(C)(Cl)CC1CC1
Broken: C-C in CC(C)(CC1CC1)c1ccccc1 98.8, C-Cl in CCl 83.6
Formed: C-C in Cc1ccccc1 103.0, C-Cl in CC(C)(Cl)CC1CC1 85.7
ΔH = 182.4 - 188.7 = -6.3 kcal/mol